# Bond dissociation enthalpies (calculated, gas phase, 298.15 K, machine-learned potential, ±2 kJ/mol)

## CSc1ccccc1N(C)c1c[nH]c(NO)n1

{"bond": "N-O", "radicals_formed": "CSc1ccccc1N(C)c1c[nH]c([NH])n1 + hydroxyl radical, [OH]", "bond_dissociation_enthalpy_kj_per_mol": 158}
{"bond": "C-N", "radicals_formed": "CSc1ccccc1[N]c1c[nH]c(NO)n1 + methyl radical, [CH3]", "bond_dissociation_enthalpy_kj_per_mol": 261}
{"bond": "C-S", "radicals_formed": "methyl radical, [CH3] + CN(c1c[nH]c(NO)n1)c1ccccc1[S]", "bond_dissociation_enthalpy_kj_per_mol": 278}
{"bond": "N-H", "radicals_formed": "CSc1ccccc1N(C)c1c[nH]c([N]O)n1 + hydrogen atom, [H]", "bond_dissociation_enthalpy_kj_per_mol": 297}
{"bond": "O-H", "radicals_formed": "CSc1ccccc1N(C)c1c[nH]c(N[O])n1 + hydrogen atom, [H]", "bond_dissociation_enthalpy_kj_per_mol": 298}
{"bond": "N-H", "radicals_formed": "CSc1ccccc1N(C)C1=C[N]C(NO)=N1 + hydrogen atom, [H]", "bond_dissociation_enthalpy_kj_per_mol": 306}
{"bond": "C-N", "radicals_formed": "CSc1[c]cccc1 + C[N]c1c[nH]c(NO)n1", "bond_dissociation_enthalpy_kj_per_mol": 337}
{"bond": "C-S", "radicals_formed": "C[S] + CN(c1[c]cccc1)c1c[nH]c(NO)n1", "bond_dissociation_enthalpy_kj_per_mol": 352}
{"bond": "C-N", "radicals_formed": "CSc1ccccc1N(C)c1c[nH][c]n1 + [NH]O", "bond_dissociation_enthalpy_kj_per_mol": 379}
{"bond": "C-H", "radicals_formed": "[CH2]N(c1c[nH]c(NO)n1)c1ccccc1SC + hydrogen atom, [H]", "bond_dissociation_enthalpy_kj_per_mol": 383}
{"bond": "C-N", "radicals_formed": "C[N]c1ccccc1SC + ONc1n[c]c[nH]1", "bond_dissociation_enthalpy_kj_per_mol": 388}
{"bond": "C-H", "radicals_formed": "[CH2]Sc1ccccc1N(C)c1c[nH]c(NO)n1 + hydrogen atom, [H]", "bond_dissociation_enthalpy_kj_per_mol": 397}
{"bond": "C-H", "radicals_formed": "CSc1ccccc1N(C)c1[c][nH]c(NO)n1 + hydrogen atom, [H]", "bond_dissociation_enthalpy_kj_per_mol": 455}
{"bond": "C-H", "radicals_formed": "CSc1ccc[c]c1N(C)c1c[nH]c(NO)n1 + hydrogen atom, [H]", "bond_dissociation_enthalpy_kj_per_mol": 470}
{"bond": "C-H", "radicals_formed": "CSc1cc[c]cc1N(C)c1c[nH]c(NO)n1 + hydrogen atom, [H]", "bond_dissociation_enthalpy_kj_per_mol": 470}
{"bond": "C-H", "radicals_formed": "CSc1[c]cccc1N(C)c1c[nH]c(NO)n1 + hydrogen atom, [H]", "bond_dissociation_enthalpy_kj_per_mol": 472}
{"bond": "C-H", "radicals_formed": "CSc1c[c]ccc1N(C)c1c[nH]c(NO)n1 + hydrogen atom, [H]", "bond_dissociation_enthalpy_kj_per_mol": 472}

## CC(C)C(C)N

{"bond": "C-C", "radicals_formed": "isopropyl radical, C[CH]C + C[CH]N", "bond_dissociation_enthalpy_kj_per_mol": 335}
{"bond": "C-C", "radicals_formed": "CC(C)[CH]N + methyl radical, [CH3]", "bond_dissociation_enthalpy_kj_per_mol": 345}
{"bond": "C-N", "radicals_formed": "C[CH]C(C)C + amino radical, [NH2]", "bond_dissociation_enthalpy_kj_per_mol": 357}
{"bond": "C-C", "radicals_formed": "methyl radical, [CH3] + C[CH]C(C)N", "bond_dissociation_enthalpy_kj_per_mol": 367}
{"bond": "C-H", "radicals_formed": "C[C](N)C(C)C + hydrogen atom, [H]", "bond_dissociation_enthalpy_kj_per_mol": 381}
{"bond": "C-H", "radicals_formed": "C[C](C)C(C)N + hydrogen atom, [H]", "bond_dissociation_enthalpy_kj_per_mol": 404}
{"bond": "N-H", "radicals_formed": "CC(C)C(C)[NH] + hydrogen atom, [H]", "bond_dissociation_enthalpy_kj_per_mol": 418}
{"bond": "C-H", "radicals_formed": "[CH2]C(C)C(C)N + hydrogen atom, [H]", "bond_dissociation_enthalpy_kj_per_mol": 423}
{"bond": "C-H", "radicals_formed": "[CH2]C(N)C(C)C + hydrogen atom, [H]", "bond_dissociation_enthalpy_kj_per_mol": 425}

## CC(=O)c1cnc(F)cn1

{"bond": "C-C", "radicals_formed": "methyl radical, [CH3] + O=[C]c1cnc(F)cn1", "bond_dissociation_enthalpy_kj_per_mol": 372}
{"bond": "C-C", "radicals_formed": "acetyl radical, C[C]=O + Fc1cn[c]cn1", "bond_dissociation_enthalpy_kj_per_mol": 398}
{"bond": "C-H", "radicals_formed": "[CH2]C(=O)c1cnc(F)cn1 + hydrogen atom, [H]", "bond_dissociation_enthalpy_kj_per_mol": 400}
{"bond": "C-H", "radicals_formed": "CC(=O)c1cnc(F)[c]n1 + hydrogen atom, [H]", "bond_dissociation_enthalpy_kj_per_mol": 455}
{"bond": "C-H", "radicals_formed": "CC(=O)c1[c]nc(F)cn1 + hydrogen atom, [H]", "bond_dissociation_enthalpy_kj_per_mol": 462}
{"bond": "C-F", "radicals_formed": "CC(=O)c1cn[c]cn1 + fluorine atom, [F]", "bond_dissociation_enthalpy_kj_per_mol": 524}

## OCC1CN(O)CCO1

{"bond": "N-O", "radicals_formed": "OCC1C[N]CCO1 + hydroxyl radical, [OH]", "bond_dissociation_enthalpy_kj_per_mol": 263}
{"bond": "O-H", "radicals_formed": "[O]N1CCOC(CO)C1 + hydrogen atom, [H]", "bond_dissociation_enthalpy_kj_per_mol": 316}
{"bond": "C-C", "radicals_formed": "[CH2]O + ON1C[CH]OCC1", "bond_dissociation_enthalpy_kj_per_mol": 364}
{"bond": "C-H", "radicals_formed": "O[CH]C1CN(O)CCO1 + hydrogen atom, [H]", "bond_dissociation_enthalpy_kj_per_mol": 401}
{"bond": "C-O", "radicals_formed": "hydroxyl radical, [OH] + [CH2]C1CN(O)CCO1", "bond_dissociation_enthalpy_kj_per_mol": 402}
{"bond": "C-H", "radicals_formed": "OCC1CN(O)[CH]CO1 + hydrogen atom, [H]", "bond_dissociation_enthalpy_kj_per_mol": 403}
{"bond": "C-H", "radicals_formed": "OC[C]1CN(O)CCO1 + hydrogen atom, [H]", "bond_dissociation_enthalpy_kj_per_mol": 405}
{"bond": "C-H", "radicals_formed": "OCC1[CH]N(O)CCO1 + hydrogen atom, [H]", "bond_dissociation_enthalpy_kj_per_mol": 406}
{"bond": "C-H", "radicals_formed": "OCC1CN(O)C[CH]O1 + hydrogen atom, [H]", "bond_dissociation_enthalpy_kj_per_mol": 408}
{"bond": "O-H", "radicals_formed": "[O]CC1CN(O)CCO1 + hydrogen atom, [H]", "bond_dissociation_enthalpy_kj_per_mol": 446}

## N#Cc1ccc(-c2c[nH]c(=O)nc2N)cc1

{"bond": "N-H", "radicals_formed": "N#Cc1ccc(C2=C[N]C(=O)N=C2N)cc1 + hydrogen atom, [H]", "bond_dissociation_enthalpy_kj_per_mol": 421}
{"bond": "C-N", "radicals_formed": "N#Cc1ccc(-c2[c]nc(=O)[nH]c2)cc1 + amino radical, [NH2]", "bond_dissociation_enthalpy_kj_per_mol": 444}
{"bond": "N-H", "radicals_formed": "N#Cc1ccc(-c2c[nH]c(=O)nc2[NH])cc1 + hydrogen atom, [H]", "bond_dissociation_enthalpy_kj_per_mol": 446}
{"bond": "C-H", "radicals_formed": "N#Cc1ccc(-c2[c][nH]c(=O)nc2N)cc1 + hydrogen atom, [H]", "bond_dissociation_enthalpy_kj_per_mol": 470}
{"bond": "C-H", "radicals_formed": "N#Cc1c[c]c(-c2c[nH]c(=O)nc2N)cc1 + hydrogen atom, [H]", "bond_dissociation_enthalpy_kj_per_mol": 475}
{"bond": "C-H", "radicals_formed": "N#Cc1[c]cc(-c2c[nH]c(=O)nc2N)cc1 + hydrogen atom, [H]", "bond_dissociation_enthalpy_kj_per_mol": 479}
{"bond": "C-C", "radicals_formed": "N#Cc1cc[c]cc1 + Nc1[c]c[nH]c(=O)n1", "bond_dissociation_enthalpy_kj_per_mol": 505}
{"bond": "C-C", "radicals_formed": "[C]#N + Nc1nc(=O)[nH]cc1-c1cc[c]cc1", "bond_dissociation_enthalpy_kj_per_mol": 557}

## CS(=O)(=O)CC=NCO

{"bond": "C-S", "radicals_formed": "C[S](=O)=O + [CH2]C=NCO", "bond_dissociation_enthalpy_kj_per_mol": 253}
{"bond": "C-S", "radicals_formed": "methyl radical, [CH3] + O=[S](=O)CC=NCO", "bond_dissociation_enthalpy_kj_per_mol": 307}
{"bond": "C-N", "radicals_formed": "CS(=O)(=O)CC=[N] + [CH2]O", "bond_dissociation_enthalpy_kj_per_mol": 319}
{"bond": "C-H", "radicals_formed": "CS(=O)(=O)CC=N[CH]O + hydrogen atom, [H]", "bond_dissociation_enthalpy_kj_per_mol": 321}
{"bond": "C-O", "radicals_formed": "[CH2]N=CCS(C)(=O)=O + hydroxyl radical, [OH]", "bond_dissociation_enthalpy_kj_per_mol": 351}
{"bond": "C-H", "radicals_formed": "CS(=O)(=O)[CH]C=NCO + hydrogen atom, [H]", "bond_dissociation_enthalpy_kj_per_mol": 388}
{"bond": "C-C", "radicals_formed": "[CH2]S(C)(=O)=O + [CH]=NCO", "bond_dissociation_enthalpy_kj_per_mol": 391}
{"bond": "C-H", "radicals_formed": "CS(=O)(=O)C[C]=NCO + hydrogen atom, [H]", "bond_dissociation_enthalpy_kj_per_mol": 413}
{"bond": "C-H", "radicals_formed": "[CH2]S(=O)(=O)CC=NCO + hydrogen atom, [H]", "bond_dissociation_enthalpy_kj_per_mol": 438}
{"bond": "O-H", "radicals_formed": "CS(=O)(=O)CC=NC[O] + hydrogen atom, [H]", "bond_dissociation_enthalpy_kj_per_mol": 438}

## CC(=O)OCCc1cccc(C(F)(F)F)c1

{"bond": "C-C", "radicals_formed": "[CH2]OC(C)=O + [CH2]c1cccc(C(F)(F)F)c1", "bond_dissociation_enthalpy_kj_per_mol": 326}
{"bond": "C-H", "radicals_formed": "CC(=O)OC[CH]c1cccc(C(F)(F)F)c1 + hydrogen atom, [H]", "bond_dissociation_enthalpy_kj_per_mol": 375}
{"bond": "C-O", "radicals_formed": "CC([O])=O + [CH2]Cc1cccc(C(F)(F)F)c1", "bond_dissociation_enthalpy_kj_per_mol": 376}
{"bond": "C-C", "radicals_formed": "methyl radical, [CH3] + O=[C]OCCc1cccc(C(F)(F)F)c1", "bond_dissociation_enthalpy_kj_per_mol": 396}
{"bond": "C-H", "radicals_formed": "CC(=O)O[CH]Cc1cccc(C(F)(F)F)c1 + hydrogen atom, [H]", "bond_dissociation_enthalpy_kj_per_mol": 411}
{"bond": "C-H", "radicals_formed": "[CH2]C(=O)OCCc1cccc(C(F)(F)F)c1 + hydrogen atom, [H]", "bond_dissociation_enthalpy_kj_per_mol": 413}
{"bond": "C-O", "radicals_formed": "acetyl radical, C[C]=O + [O]CCc1cccc(C(F)(F)F)c1", "bond_dissociation_enthalpy_kj_per_mol": 420}
{"bond": "C-C", "radicals_formed": "[CH2]COC(C)=O + FC(F)(F)c1c[c]ccc1", "bond_dissociation_enthalpy_kj_per_mol": 439}
{"bond": "C-C", "radicals_formed": "CC(=O)OCCc1c[c]ccc1 + F[C](F)F", "bond_dissociation_enthalpy_kj_per_mol": 463}
{"bond": "C-H", "radicals_formed": "CC(=O)OCCc1[c]ccc(C(F)(F)F)c1 + hydrogen atom, [H]", "bond_dissociation_enthalpy_kj_per_mol": 472}
{"bond": "C-H", "radicals_formed": "CC(=O)OCCc1c[c]cc(C(F)(F)F)c1 + hydrogen atom, [H]", "bond_dissociation_enthalpy_kj_per_mol": 474}
{"bond": "C-H", "radicals_formed": "CC(=O)OCCc1[c]c(C(F)(F)F)ccc1 + hydrogen atom, [H]", "bond_dissociation_enthalpy_kj_per_mol": 476}
{"bond": "C-H", "radicals_formed": "CC(=O)OCCc1cc[c]c(C(F)(F)F)c1 + hydrogen atom, [H]", "bond_dissociation_enthalpy_kj_per_mol": 479}
{"bond": "C-F", "radicals_formed": "CC(=O)OCCc1cccc([C](F)F)c1 + fluorine atom, [F]", "bond_dissociation_enthalpy_kj_per_mol": 500}

## C=CCC(=O)Nc1cccc(C(=O)OC)c1

{"bond": "C-C", "radicals_formed": "allyl radical, [CH2]C=C + COC(=O)c1cccc(N[C]=O)c1", "bond_dissociation_enthalpy_kj_per_mol": 308}
{"bond": "C-H", "radicals_formed": "C=C[CH]C(=O)Nc1cccc(C(=O)OC)c1 + hydrogen atom, [H]", "bond_dissociation_enthalpy_kj_per_mol": 346}
{"bond": "C-N", "radicals_formed": "C=CC[C]=O + COC(=O)c1cccc([NH])c1", "bond_dissociation_enthalpy_kj_per_mol": 357}
{"bond": "C-O", "radicals_formed": "C=CCC(=O)Nc1cccc(C([O])=O)c1 + methyl radical, [CH3]", "bond_dissociation_enthalpy_kj_per_mol": 367}
{"bond": "C-C", "radicals_formed": "vinyl radical, [CH]=C + [CH2]C(=O)Nc1cccc(C(=O)OC)c1", "bond_dissociation_enthalpy_kj_per_mol": 408}
{"bond": "N-H", "radicals_formed": "C=CCC(=O)[N]c1cccc(C(=O)OC)c1 + hydrogen atom, [H]", "bond_dissociation_enthalpy_kj_per_mol": 412}
{"bond": "C-H", "radicals_formed": "[CH2]OC(=O)c1cccc(NC(=O)CC=C)c1 + hydrogen atom, [H]", "bond_dissociation_enthalpy_kj_per_mol": 415}
{"bond": "C-O", "radicals_formed": "C=CCC(=O)Nc1cccc([C]=O)c1 + methoxy radical, C[O]", "bond_dissociation_enthalpy_kj_per_mol": 422}
{"bond": "C-C", "radicals_formed": "C=CCC(=O)Nc1c[c]ccc1 + CO[C]=O", "bond_dissociation_enthalpy_kj_per_mol": 452}
{"bond": "C-H", "radicals_formed": "C=[C]CC(=O)Nc1cccc(C(=O)OC)c1 + hydrogen atom, [H]", "bond_dissociation_enthalpy_kj_per_mol": 453}
{"bond": "C-H", "radicals_formed": "[CH]=CCC(=O)Nc1cccc(C(=O)OC)c1 + hydrogen atom, [H]", "bond_dissociation_enthalpy_kj_per_mol": 468}
{"bond": "C-N", "radicals_formed": "C=CCC([NH])=O + COC(=O)c1c[c]ccc1", "bond_dissociation_enthalpy_kj_per_mol": 470}
{"bond": "C-H", "radicals_formed": "C=CCC(=O)Nc1c[c]cc(C(=O)OC)c1 + hydrogen atom, [H]", "bond_dissociation_enthalpy_kj_per_mol": 472}
{"bond": "C-H", "radicals_formed": "C=CCC(=O)Nc1[c]ccc(C(=O)OC)c1 + hydrogen atom, [H]", "bond_dissociation_enthalpy_kj_per_mol": 475}
{"bond": "C-H", "radicals_formed": "C=CCC(=O)Nc1cc[c]c(C(=O)OC)c1 + hydrogen atom, [H]", "bond_dissociation_enthalpy_kj_per_mol": 479}
{"bond": "C-H", "radicals_formed": "C=CCC(=O)Nc1[c]c(C(=O)OC)ccc1 + hydrogen atom, [H]", "bond_dissociation_enthalpy_kj_per_mol": 479}